Electron affinities of radicals (computed, isolated molecules, 298.15 K, ±0.5 kcal/mol)

radical                       anion                          electron affinity (kcal/mol)
CC(C)(C)C1[CH]C(=O)NC1        CC(C)(C)C1[CH-]C(=O)NC1        35.9
[CH2]C(=O)Nc1nc(C)co1         [CH2-]C(=O)Nc1nc(C)co1         46.7
[CH2]C(=O)OC(C)(N)O           [CH2-]C(=O)OC(C)(N)O           51.3
N#CC#CC1(Cl)CCCC1([NH])C(F)F  N#CC#CC1(Cl)CCCC1([NH-])C(F)F  52.9
CC(C)(C)C1C[N]C(=O)C1         CC(C)(C)C1C[N-]C(=O)C1         60.3
CC(=O)[N]c1nc(C)co1           CC(=O)[N-]c1nc(C)co1           63.3